A distorted molecule: calculated forces (kJ/mol/nm, ±9) and positions (nm); atoms in the order of the SMILES, hydrogens last

C=Cc1ccc(C)s1

Energy above the relaxed shape: 487.2 kJ/mol

Forces:
C1 4342 22244 -7380
C2 -1374 774 3143
C3 5733 -10527 -3805
C4 -1398 2471 -377
C5 359 -2224 3
C6 2510 -8205 -44
C7 13 7606 1502
S8 -4284 8789 3164
H9 -5332 -17787 5969
H10 1157 -2255 -586
H11 815 -569 -1683
H12 -818 868 1268
H13 -293 867 171
H14 -1312 -1448 -1923
H15 -113 96 295
H16 -6 -700 283

Positions:
C1 -0.0710 -0.2671 0.1989
C2 -0.0151 -0.2280 0.0771
C3 -0.0039 -0.0856 0.0184
C4 0.0862 -0.0716 -0.0915
C5 0.0794 0.0729 -0.1297
C6 -0.0027 0.1558 -0.0527
C7 -0.0246 0.2879 -0.0652
S8 -0.0612 0.0410 0.0730
H9 -0.0977 -0.3405 0.2247
H10 -0.1255 -0.1726 0.2492
H11 0.0334 -0.3098 0.0339
H12 0.1385 -0.1481 -0.1565
H13 0.1381 0.0935 -0.2188
H14 0.0246 0.3536 0.0266
H15 -0.1298 0.3153 -0.0716
H16 0.0206 0.3365 -0.1538